Enthalpies of isomers of C5H14OSi2, calculated (isolated molecules, 298.15 K, ±1.5 kJ/mol)

| isomer | ΔH relative to the lowest isomer listed (kJ/mol) |
| --- | --- |
| [SiH3][SiH2]OCC1CCC1 | 187.4 |
| C[Si](C)(C)O/C=C/[SiH3] | 0.0 |